Reaction enthalpies from bond strengths (computed, gas phase, 298.15 K, bond dissociation enthalpies in kJ/mol, ±2 kJ/mol)

C=C(C)C1NC1CC#N + methane (C) -> CC1NC1CC#N + propene (C=CC); broken C-C in C=C(C)C1NC1CC#N 446.4, C-H in methane (C) 438.0; formed C-C in CC1NC1CC#N 404.3, C-H in propene (C=CC) 450.4; ΔH 884.4 - 854.7 = 29.7 kJ/mol